Calculated positions (Å), relaxed molecules. Atoms in the order of the SMILES, hydrogens last

Cl1: at (-1.834, -2.160, 1.967)
C2: at (-0.944, -0.882, 1.056)
C3: at (-1.849, 0.336, 0.934)
C4: at (-1.161, 1.502, 0.220)
C5: at (0.103, 1.953, 0.885)
C6: at (1.367, 1.964, 0.364)
C7: at (2.349, 2.435, 1.280)
C8: at (1.812, 2.771, 2.489)
S9: at (0.116, 2.518, 2.513)
C10: at (-0.474, -1.418, -0.266)
C11: at (0.886, -1.437, -0.559)
C12: at (1.335, -1.878, -1.801)
C13: at (0.424, -2.307, -2.757)
C14: at (-0.937, -2.299, -2.466)
C15: at (-1.384, -1.857, -1.229)
H16: at (-0.083, -0.643, 1.676)
H17: at (-2.751, 0.058, 0.387)
H18: at (-2.159, 0.637, 1.936)
H19: at (-1.868, 2.332, 0.156)
H20: at (-0.914, 1.214, -0.802)
H21: at (1.580, 1.641, -0.645)
H22: at (3.400, 2.521, 1.053)
H23: at (2.314, 3.156, 3.359)
H24: at (1.594, -1.099, 0.186)
H25: at (2.395, -1.888, -2.016)
H26: at (0.771, -2.651, -3.721)
H27: at (-1.648, -2.643, -3.204)
H28: at (-2.442, -1.871, -0.999)

Bonds of each atom but hydrogen, with their lengths:
Cl1: C2 1.804
C2: Cl1 1.804, C3 1.522, C10 1.502, H16 1.088
C3: C2 1.522, C4 1.531, H17 1.091, H18 1.091
C4: C3 1.531, C5 1.498, H19 1.092, H20 1.090
C5: C4 1.498, C6 1.367, S9 1.723
C6: C5 1.367, C7 1.423, H21 1.081
C7: C6 1.423, C8 1.365, H22 1.079
C8: C7 1.365, S9 1.715, H23 1.076
S9: C5 1.723, C8 1.715
C10: C2 1.502, C11 1.391, C15 1.396
C11: C10 1.391, C12 1.392, H24 1.082
C12: C11 1.392, C13 1.388, H25 1.082
C13: C12 1.388, C14 1.392, H26 1.081
C14: C13 1.392, C15 1.388, H27 1.081
C15: C10 1.396, C14 1.388, H28 1.083

Aromatic bonds: C5:C6, C5:S9, C6:C7, C7:C8, C8:S9, C10:C11, C10:C15, C11:C12, C12:C13, C13:C14, C14:C15

C2 [C@H]: H16, C3, C10 anticlockwise seen from Cl1

SMILES: Cl[C@H](CCc1cccs1)c1ccccc1


O1: at (-2.790, 0.609, 1.543)
C2: at (-2.620, 1.784, 1.440)
Cl3: at (-4.012, 2.892, 1.449)
C4: at (-1.346, 2.504, 1.294)
C5: at (-0.148, 1.921, 1.426)
C6: at (0.164, 0.483, 1.714)
O7: at (1.341, 0.521, 2.509)
C8: at (0.387, -0.256, 0.409)
C9: at (-0.612, -1.069, -0.124)
C10: at (-0.412, -1.727, -1.330)
C11: at (0.797, -1.555, -1.985)
N12: at (1.016, -2.253, -3.259)
O13: at (2.098, -2.098, -3.808)
O14: at (0.106, -2.943, -3.691)
C15: at (1.810, -0.756, -1.478)
C16: at (1.595, -0.104, -0.272)
H17: at (-1.417, 3.560, 1.086)
H18: at (0.735, 2.540, 1.309)
H19: at (-0.659, 0.016, 2.254)
H20: at (1.573, -0.382, 2.740)
H21: at (-1.548, -1.182, 0.405)
H22: at (-1.167, -2.366, -1.760)
H23: at (2.736, -0.657, -2.023)
H24: at (2.372, 0.516, 0.151)

Bonds of each atom but hydrogen, with their lengths:
O1: C2 1.192
C2: O1 1.192, Cl3 1.779, C4 1.471
Cl3: C2 1.779
C4: C2 1.471, C5 1.339, H17 1.079
C5: C4 1.339, C6 1.499, H18 1.085
C6: C5 1.499, O7 1.421, C8 1.516, H19 1.090
O7: C6 1.421, H20 0.961
C8: C6 1.516, C9 1.394, C16 1.395
C9: C8 1.394, C10 1.388, H21 1.081
C10: C9 1.388, C11 1.386, H22 1.079
C11: C10 1.386, N12 1.469, C15 1.386
N12: C11 1.469, O13 1.223, O14 1.221
O13: N12 1.223
O14: N12 1.221
C15: C11 1.386, C16 1.388, H23 1.079
C16: C8 1.395, C15 1.388, H24 1.080

Double bonds: O1=C2, C4=C5, N12=O13
Aromatic bonds: C8:C9, C8:C16, C9:C10, C10:C11, C11:C15, C15:C16

C6 [C@H]: H19, O7, C8 anticlockwise seen from C5
C4=C5 Z: C2 and C6 on the same side

SMILES: O=C(Cl)/C=C\[C@H](O)c1ccc([N+](=O)[O-])cc1


C1: at (4.213, -1.620, -0.565)
C2: at (3.896, -1.839, -1.862)
O3: at (2.549, -1.748, -2.048)
C4: at (2.000, -1.463, -0.832)
C5: at (0.516, -1.278, -0.807)
C6: at (0.134, 0.017, -1.474)
C7: at (-0.548, 0.986, -0.867)
C8: at (-1.049, 0.907, 0.544)
C9: at (-2.545, 1.140, 0.598)
C10: at (-3.157, 1.704, 1.846)
C11: at (-3.066, 2.547, 0.601)
C12: at (-0.689, -0.394, 1.196)
C13: at (-0.003, -1.368, 0.598)
C14: at (2.972, -1.374, 0.111)
H15: at (5.200, -1.634, -0.142)
H16: at (4.475, -2.062, -2.738)
H17: at (0.092, -2.104, -1.390)
H18: at (0.458, 0.141, -2.499)
H19: at (-0.784, 1.894, -1.411)
H20: at (-0.590, 1.721, 1.122)
H21: at (-3.131, 0.407, 0.058)
H22: at (-4.130, 1.347, 2.146)
H23: at (-2.489, 1.944, 2.661)
H24: at (-3.977, 2.759, 0.064)
H25: at (-2.336, 3.344, 0.592)
H26: at (-1.040, -0.537, 2.211)
H27: at (0.208, -2.285, 1.133)
H28: at (2.821, -1.153, 1.152)

Bonds of each atom but hydrogen, with their lengths:
C1: C2 1.353, C14 1.434, H15 1.074
C2: C1 1.353, O3 1.363, H16 1.073
O3: C2 1.363, C4 1.364
C4: O3 1.364, C5 1.496, C14 1.357
C5: C4 1.496, C6 1.506, C13 1.500, H17 1.096
C6: C5 1.506, C7 1.331, H18 1.082
C7: C6 1.331, C8 1.499, H19 1.084
C8: C7 1.499, C9 1.515, C12 1.499, H20 1.099
C9: C8 1.515, C10 1.500, C11 1.500, H21 1.083
C10: C9 1.500, C11 1.506, H22 1.079, H23 1.081
C11: C9 1.500, C10 1.506, H24 1.079, H25 1.081
C12: C8 1.499, C13 1.333, H26 1.083
C13: C5 1.500, C12 1.333, H27 1.082
C14: C1 1.434, C4 1.357, H28 1.075

Double bonds: C6=C7, C12=C13
Aromatic bonds: C1:C2, C1:C14, C2:O3, O3:C4, C4:C14

C8 [C@@H]: H20, C9, C12 clockwise seen from C7

SMILES: c1coc([C@@H]2C=C[C@@H](C3CC3)C=C2)c1


C1: at (-0.744, 2.948, -3.476)
C2: at (-0.429, 2.395, -2.453)
C3: at (-0.040, 1.692, -1.233)
C4: at (0.342, 0.238, -1.507)
C5: at (0.776, -0.496, -0.258)
C6: at (1.221, -1.915, -0.533)
O7: at (-0.382, -0.518, 0.618)
C8: at (-0.141, -0.645, 1.921)
O9: at (0.954, -0.729, 2.424)
C10: at (-1.413, -0.666, 2.731)
O11: at (-1.130, -0.801, 4.095)
H12: at (-1.023, 3.445, -4.372)
H13: at (0.801, 2.213, -0.772)
H14: at (-0.865, 1.726, -0.520)
H15: at (-0.501, -0.287, -1.958)
H16: at (1.163, 0.207, -2.225)
H17: at (1.563, 0.054, 0.259)
H18: at (1.495, -2.417, 0.392)
H19: at (2.089, -1.908, -1.190)
H20: at (0.421, -2.471, -1.019)
H21: at (-1.959, 0.260, 2.535)
H22: at (-2.030, -1.495, 2.378)
H23: at (-0.168, -0.828, 4.167)

Bonds of each atom but hydrogen, with their lengths:
C1: C2 1.205, H12 1.062
C2: C1 1.205, C3 1.461
C3: C2 1.461, C4 1.528, H13 1.091, H14 1.091
C4: C3 1.528, C5 1.512, H15 1.091, H16 1.091
C5: C4 1.512, C6 1.512, O7 1.452, H17 1.090
C6: C5 1.512, H18 1.088, H19 1.089, H20 1.089
O7: C5 1.452, C8 1.331
C8: O7 1.331, O9 1.208, C10 1.508
O9: C8 1.208
C10: C8 1.508, O11 1.400, H21 1.093, H22 1.092
O11: C10 1.400, H23 0.965

Double bond: C8=O9
Triple bond: C1#C2

C5 [C@H]: H17, C6, O7 anticlockwise seen from C4

SMILES: C#CCC[C@H](C)OC(=O)CO